Conformers of N/C=C\B(O)O (computed, isolated molecules, atoms numbered as in the SMILES, hydrogens last, ±0.1 kcal/mol):

conformer: shape | ΔE (kcal/mol)
- 1: H7-N1-C2-C3 11°; C2-C3-B4-O5 180°; C3-B4-O5-H11 -1°; C3-B4-O6-H12 -180°; hydrogen bond N1-H···O6 2.07 Å | 0.00
- 2: H7-N1-C2-C3 161°; C2-C3-B4-O5 179°; C3-B4-O5-H11 180°; C3-B4-O6-H12 -180°; hydrogen bond N1-H···O6 2.09 Å | 3.54
- 3: H7-N1-C2-C3 39°; C2-C3-B4-O5 -161°; C3-B4-O5-H11 -177°; C3-B4-O6-H12 8° | 3.62